Bond lengths and angles, calculated (isolated molecules, atoms numbered as in the SMILES, hydrogens last)

CC(C)(C)N1COCC[C@H]2CC[C@H]21

bond: length (Å)
C1-C2: 1.528
C2-C3: 1.535
C2-C4: 1.526
C2-N5: 1.484
N5-C6: 1.450
C6-O7: 1.410
O7-C8: 1.413
C8-C9: 1.519
C9-C10: 1.522
C10-C11: 1.545
C11-C12: 1.541
C12-C13: 1.547
C13-N5: 1.453
C13-C10: 1.555

angle: value (degrees)
C1-C2-C3: 110.2
C1-C2-C4: 107.3
C1-C2-N5: 108.6
C3-C2-C4: 108.2
C3-C2-N5: 112.5
C4-C2-N5: 109.9
C2-N5-C6: 113.5
C2-N5-C13: 116.2
C6-N5-C13: 111.5
N5-C6-O7: 113.5
C6-O7-C8: 113.6
O7-C8-C9: 114.2
C8-C9-C10: 114.0
C9-C10-C11: 112.0

CC(C)(C)N1COCC[C@H]2CC[C@@H]21

bond: length (Å)
C1-C2: 1.527
C2-C3: 1.532
C2-C4: 1.528
C2-N5: 1.486
N5-C6: 1.441
C6-O7: 1.431
O7-C8: 1.420
C8-C9: 1.522
C9-C10: 1.511
C10-C11: 1.543
C11-C12: 1.545
C12-C13: 1.545
C13-N5: 1.451
C13-C10: 1.539

angle: value (degrees)
C1-C2-C3: 109.2
C1-C2-C4: 107.3
C1-C2-N5: 108.7
C3-C2-C4: 109.7
C3-C2-N5: 112.9
C4-C2-N5: 108.9
C2-N5-C6: 114.8
C2-N5-C13: 115.0
C6-N5-C13: 110.8
N5-C6-O7: 115.6
C6-O7-C8: 114.1
O7-C8-C9: 113.0
C8-C9-C10: 110.7
C9-C10-C11: 122.4

C[S@](=O)C[P@H]F

bond: length (Å)
C1-S2: 1.794
S2=O3: 1.480
S2-C4: 1.812
C4-P5: 1.831
P5-F6: 1.605

angle: value (degrees)
C1-S2-O3: 106.1
C1-S2-C4: 97.6
O3-S2-C4: 106.3
S2-C4-P5: 118.7
C4-P5-F6: 101.2

CN[C@H]1C[C@H](C(F)F)C[C@H](F)[C@H](F)[C@H]1OC(F)(F)F

bond: length (Å)
C1-N2: 1.458
N2-C3: 1.456
C3-C4: 1.534
C4-C5: 1.531
C5-C6: 1.509
C6-F7: 1.361
C6-F8: 1.361
C5-C9: 1.532
C9-C10: 1.515
C10-F11: 1.399
C10-C12: 1.518
C12-F13: 1.386
C12-C14: 1.522
C14-O15: 1.445
O15-C16: 1.339
C16-F17: 1.342
C16-F18: 1.320
C16-F19: 1.331
C14-C3: 1.525

angle: value (degrees)
C1-N2-C3: 113.0
N2-C3-C4: 111.1
N2-C3-C14: 109.0
C4-C3-C14: 113.4
C3-C4-C5: 113.6
C4-C5-C6: 110.0
C4-C5-C9: 115.1
C6-C5-C9: 108.2
C5-C6-F7: 110.6
C5-C6-F8: 110.2
F7-C6-F8: 106.6
C5-C9-C10: 117.2
C9-C10-F11: 109.2
C9-C10-C12: 116.8

CN[C@H]1C[C@H](C(F)F)C[C@H](F)[C@H](F)[C@@H]1OC(F)(F)F

bond: length (Å)
C1-N2: 1.455
N2-C3: 1.455
C3-C4: 1.536
C4-C5: 1.536
C5-C6: 1.513
C6-F7: 1.360
C6-F8: 1.359
C5-C9: 1.530
C9-C10: 1.512
C10-F11: 1.387
C10-C12: 1.514
C12-F13: 1.387
C12-C14: 1.521
C14-O15: 1.449
O15-C16: 1.337
C16-F17: 1.341
C16-F18: 1.341
C16-F19: 1.317
C14-C3: 1.533

angle: value (degrees)
C1-N2-C3: 116.5
N2-C3-C4: 110.8
N2-C3-C14: 112.5
C4-C3-C14: 114.1
C3-C4-C5: 117.6
C4-C5-C6: 108.8
C4-C5-C9: 112.4
C6-C5-C9: 108.8
C5-C6-F7: 110.2
C5-C6-F8: 110.6
F7-C6-F8: 106.4
C5-C9-C10: 113.7
C9-C10-F11: 107.8
C9-C10-C12: 116.0

CN[C@H]1C[C@@H](C(F)F)C[C@H](F)[C@H](F)[C@H]1OC(F)(F)F

bond: length (Å)
C1-N2: 1.455
N2-C3: 1.455
C3-C4: 1.531
C4-C5: 1.531
C5-C6: 1.511
C6-F7: 1.364
C6-F8: 1.359
C5-C9: 1.536
C9-C10: 1.517
C10-F11: 1.391
C10-C12: 1.515
C12-F13: 1.389
C12-C14: 1.522
C14-O15: 1.445
O15-C16: 1.339
C16-F17: 1.318
C16-F18: 1.340
C16-F19: 1.337
C14-C3: 1.532

angle: value (degrees)
C1-N2-C3: 115.0
N2-C3-C4: 109.1
N2-C3-C14: 112.5
C4-C3-C14: 111.9
C3-C4-C5: 114.9
C4-C5-C6: 108.2
C4-C5-C9: 116.1
C6-C5-C9: 110.8
C5-C6-F7: 110.5
C5-C6-F8: 110.7
F7-C6-F8: 106.6
C5-C9-C10: 115.2
C9-C10-F11: 107.9
C9-C10-C12: 114.6